A relaxed molecule: calculated positions (Å); atoms in the order of the SMILES, hydrogens last

C[Si](C)(C)CC[C@H](Br)[C@@H]1CO1:

atom x y z
C1 0.804 -2.297 -1.119
Si2 0.473 -0.559 -1.724
C3 2.055 0.435 -1.655
C4 -0.165 -0.614 -3.478
C5 -0.824 0.249 -0.633
C6 -0.410 0.387 0.829
C7 -1.493 0.970 1.717
Br8 -1.792 2.860 1.290
C9 -1.231 0.908 3.197
C10 0.112 0.817 3.759
O11 -0.731 -0.339 3.685
H12 -0.110 -2.893 -1.115
H13 1.525 -2.801 -1.765
H14 1.210 -2.301 -0.106
H15 2.812 0.005 -2.312
H16 1.888 1.467 -1.970
H17 2.469 0.459 -0.647
H18 -0.362 0.389 -3.859
H19 -1.095 -1.182 -3.540
H20 0.556 -1.088 -4.144
H21 -1.063 1.235 -1.042
H22 -1.746 -0.340 -0.699
H23 -0.166 -0.594 1.250
H24 0.486 1.006 0.907
H25 -2.451 0.499 1.502
H26 -2.010 1.343 3.812
H27 0.971 0.795 3.100
H28 0.289 1.187 4.760

Bonds of each atom but hydrogen, with their lengths:
C1: Si2 1.870, H12 1.091, H13 1.091, H14 1.091
Si2: C1 1.870, C3 1.870, C4 1.867, C5 1.878
C3: Si2 1.870, H15 1.091, H16 1.092, H17 1.090
C4: Si2 1.867, H18 1.091, H19 1.091, H20 1.090
C5: Si2 1.878, C6 1.526, H21 1.094, H22 1.096
C6: C5 1.526, C7 1.517, H23 1.095, H24 1.092
C7: C6 1.517, Br8 1.961, C9 1.504, H25 1.089
Br8: C7 1.961
C9: C7 1.504, C10 1.459, O11 1.429, H26 1.084
C10: C9 1.459, O11 1.433, H27 1.083, H28 1.082
O11: C9 1.429, C10 1.433

C7 [C@H]: H25, Br8, C9 anticlockwise seen from C6